## Electron affinities of radicals (computed, gas phase, 298.15 K, ±0.6 kcal/mol)

radical: anion, electron affinity (kcal/mol)
N#C[CH]CC(=C=O)c1ccc([N+](=O)[O-])cc1: N#C[CH-]CC(=C=O)c1ccc([N+](=O)[O-])cc1, 51.1